## Cactus cut from table salt, Na13Cl13, heated, 1.5 ps at each temperature, computed

| temperature (K) | bonds left from before heating | pieces | outcome |
| --- | --- | --- | --- |
| 300 | 100% | 1 | bends but holds |
| 700 | 94% | 1 | bends but holds |
| 1100 | 88% | 1 | bends but holds |
| 1600 | 71% | 1 | rearranges |
| 2200 | 49% | 2 | loses its order and sheds a piece |

Pieces at the end of 2200 K: Na10Cl10 and Na3Cl3

* * *

## Castle cut from table salt, Na31Cl31

Root-mean-square spreads of the atoms along three axes (Å): as cut 5.2 × 4.6 × 3.4, relaxed 4.1 × 3.8 × 2.1

Energy released: 15.0 eV, ±2%

* * *

## Dog cut from gold, Au68

Root-mean-square spreads of the atoms along three axes (Å): as cut 6.8 × 3.3 × 2.1, relaxed 4.3 × 2.5 × 2.2

Energy released: 34.9 eV, error not measured

* * *

## Horse cut from lithium fluoride, Li23F23, heated, 1.5 ps at each temperature

temperature (K): 300, 700, 1100, 1600, 2200
bonds left from before heating: 94%, 90%, 75%, 41%, 22%
pieces: 1, 1, 1, 1, 1
outcome: bends but holds, bends but holds, rearranges, loses its order, loses its order

Relaxed (Å):
F (-6.03, 0.55, -2.86); F (-6.99, -1.09, -4.78); Li (-5.96, -1.30, -3.28); F (-4.96, -1.77, -1.82); Li (-4.61, -1.84, -0.07); Li (-4.90, 0.28, -1.45); F (-4.68, -0.04, 0.29); Li (-5.52, -1.41, -5.82); F (-4.37, -1.16, -4.39); Li (-3.43, -1.45, -2.86); F (-3.04, -2.14, 0.71); F (-5.19, -0.69, -7.37); Li (-6.82, 0.66, -4.47); F (-3.35, 0.51, -2.49); Li (-3.04, -0.31, 0.91); Li (-5.10, 0.92, -6.96); F (-5.42, 1.45, -5.35); Li (-4.45, 0.69, -3.95); F (-1.81, -1.75, -2.14); Li (-1.55, -1.94, -0.28); Li (-1.70, 0.23, -1.79); F (-1.54, 0.01, 0.03); Li (-0.01, -1.66, -2.27); F (0.29, -2.02, -0.40); F (0.10, 0.24, -2.11); Li (0.35, 0.00, -0.12); F (1.75, -1.89, -2.77); Li (2.02, -2.11, -0.91); Li (1.86, -0.01, -2.45); F (2.39, -0.28, -0.68); Li (5.57, -2.08, -1.42); F (5.33, -1.72, -3.15); Li (3.56, -1.82, -2.83); F (3.82, -2.48, -0.99); F (5.78, -0.74, -0.28); Li (5.30, 0.02, -3.41); F (3.48, 0.36, -3.17); Li (4.06, -1.03, 0.24); F (3.46, -0.36, 1.79); Li (1.90, -0.15, 2.44); Li (5.81, 1.00, -0.61); F (5.87, 1.35, -2.39); Li (4.13, 1.69, -2.09); F (4.17, 1.79, -0.32); Li (2.81, 1.01, 0.57); F (1.09, 0.88, 1.34)

* * *

## House cut from zinc sulfide, Zn14S14, heated, 1.5 ps at each temperature

| temperature (K) | bonds left from before heating | pieces | outcome |
| --- | --- | --- | --- |
| 300 | 98% | 1 | bends but holds |
| 700 | 98% | 1 | bends but holds |
| 1100 | 95% | 1 | bends but holds |
| 1600 | 81% | 1 | rearranges |
| 2200 | 67% | 1 | loses its order |

* * *

## Rocket cut from diamond, C33H48, heated, 1.5 ps at each temperature

temperature (K)  bonds left from before heating  pieces  outcome
300              100%                            1       holds its shape
700              100%                            1       holds its shape
1100             100%                            1       holds its shape
1600             100%                            1       holds its shape
2200             100%                            1       holds its shape